Conformers (computed, isolated molecules, atoms numbered as in the SMILES, hydrogens last, machine-learned potential, ±0.4 kJ/mol):

O=S(=O)(N[C@H]1CCc2[nH]ncc21)[C@H]1C[C@@H]2COCC[C@H]2CN1:

conformer	shape	relative energy (kJ/mol)
1	O1-S2-N4-C5 137°; S2-N4-C5-C6 161°; O1-S2-C13-C14 58°; S2 on C13 axial; C16 on C15 equatorial; C19 on C20 equatorial; C14 on C15 equatorial; C21 on C20 equatorial	0.00
2	O1-S2-N4-C5 106°; S2-N4-C5-C6 88°; O1-S2-C13-C14 56°; S2 on C13 axial; C16 on C15 equatorial; C19 on C20 equatorial; C14 on C15 equatorial; C21 on C20 equatorial	2.37
3	O1-S2-N4-C5 -2°; S2-N4-C5-C6 -41°; O1-S2-C13-C14 -60°; S2 on C13 axial; C16 on C15 equatorial; C19 on C20 equatorial; C14 on C15 equatorial; C21 on C20 equatorial	12.79
4	O1-S2-N4-C5 -144°; S2-N4-C5-C6 75°; O1-S2-C13-C14 -56°; S2 on C13 axial; C16 on C15 equatorial; C19 on C20 equatorial; C14 on C15 equatorial; C21 on C20 equatorial	14.15
5	O1-S2-N4-C5 -14°; S2-N4-C5-C6 75°; O1-S2-C13-C14 -176°	16.43

O=S(=O)(N[C@H]1CCc2[nH]ncc21)[C@H]1C[C@@H]2COCC[C@@H]2CN1:

conformer	shape	relative energy (kJ/mol)
1	O1-S2-N4-C5 -9°; S2-N4-C5-C6 75°; O1-S2-C13-C14 169°; S2 on C13 equatorial; C16 on C15 axial; C19 on C20 equatorial; C14 on C15 equatorial; C21 on C20 axial	0.00
2	O1-S2-N4-C5 -41°; S2-N4-C5-C6 133°; O1-S2-C13-C14 -76°	3.00
3	O1-S2-N4-C5 -41°; S2-N4-C5-C6 136°; O1-S2-C13-C14 -77°	3.92
4	O1-S2-N4-C5 -146°; S2-N4-C5-C6 -172°; O1-S2-C13-C14 -47°	4.89
5	O1-S2-N4-C5 7°; S2-N4-C5-C6 166°; O1-S2-C13-C14 -50°	7.12

O=S(=O)(N[C@H]1CCc2c(ncc3ccccc23)S1)C1CCSCC1:

conformer	shape	relative energy (kJ/mol)
1	O1-S2-N4-C5 142°; S2-N4-C5-C6 78°; O1-S2-C19-C20 -72°; S2 on C19 equatorial	0.00
2	O1-S2-N4-C5 141°; S2-N4-C5-C6 79°; O1-S2-C19-C20 -73°; S2 on C19 equatorial	0.00
3	O1-S2-N4-C5 -16°; S2-N4-C5-C6 87°; O1-S2-C19-C20 177°; S2 on C19 equatorial	3.54
4	O1-S2-N4-C5 -15°; S2-N4-C5-C6 162°; O1-S2-C19-C20 178°; S2 on C19 equatorial	5.36
5	O1-S2-N4-C5 8°; S2-N4-C5-C6 160°; O1-S2-C19-C20 -69°; S2 on C19 equatorial	7.90

O=S(=O)(N[C@H]1CCc2ccccc21)[C@H]1C[C@H]2CCCCN[C@@H]2CN1:

conformer	shape	relative energy (kJ/mol)
1	O1-S2-N4-C5 23°; S2-N4-C5-C6 134°; O1-S2-C14-C15 -170°; S2 on C14 equatorial; C17 on C16 equatorial; N21 on C22 equatorial	0.00
2	O1-S2-N4-C5 141°; S2-N4-C5-C6 150°; O1-S2-C14-C15 -179°; S2 on C14 equatorial; C17 on C16 equatorial; N21 on C22 equatorial	8.56
3	O1-S2-N4-C5 -142°; S2-N4-C5-C6 89°; O1-S2-C14-C15 176°; S2 on C14 equatorial; C17 on C16 equatorial; N21 on C22 equatorial	14.78
4	O1-S2-N4-C5 -19°; S2-N4-C5-C6 93°; O1-S2-C14-C15 -173°; S2 on C14 equatorial; C17 on C16 equatorial; N21 on C22 equatorial	15.03
5	O1-S2-N4-C5 23°; S2-N4-C5-C6 -58°; O1-S2-C14-C15 65°	20.54

O=S(=O)(N[C@H]1CCc2ccccc21)[C@@H]1C[C@H]2CCCCN[C@H]2CN1:

conformer	shape	relative energy (kJ/mol)
1	O1-S2-N4-C5 -9°; S2-N4-C5-C6 86°; O1-S2-C14-C15 50°; S2 on C14 axial; C17 on C16 equatorial; N21 on C22 axial	0.00
2	O1-S2-N4-C5 148°; S2-N4-C5-C6 148°; O1-S2-C14-C15 40°; S2 on C14 axial; C17 on C16 equatorial; N21 on C22 axial	1.12
3	O1-S2-N4-C5 -176°; S2-N4-C5-C6 124°; O1-S2-C14-C15 75°; S2 on C14 equatorial; C17 on C16 axial; N21 on C22 equatorial	9.63
4	O1-S2-N4-C5 143°; S2-N4-C5-C6 151°; O1-S2-C14-C15 -71°; S2 on C14 axial; C17 on C16 equatorial; N21 on C22 axial	17.00
5	O1-S2-N4-C5 -23°; S2-N4-C5-C6 79°; O1-S2-C14-C15 -66°	17.54

O=S(=O)(N[C@H]1CCc2ccccc2C1)[C@H]1CCCc2ccccc21:

conformer	shape	relative energy (kJ/mol)
1	O1-S2-N4-C5 22°; S2-N4-C5-C6 152°; O1-S2-C15-C16 167°	0.00
2	O1-S2-N4-C5 150°; S2-N4-C5-C6 151°; O1-S2-C15-C16 36°	1.38
3	O1-S2-N4-C5 -7°; S2-N4-C5-C6 75°; O1-S2-C15-C16 -72°	4.90
4	O1-S2-N4-C5 -15°; S2-N4-C5-C6 78°; O1-S2-C15-C16 -64°	6.23
5	O1-S2-N4-C5 7°; S2-N4-C5-C6 74°; O1-S2-C15-C16 35°	7.88